# Bond strengths (calculated, gas phase, 298.15 K, some bonds left out, from a machine-learned potential, ±0.7 kcal/mol)

## O=C(C1CC1)C1CC1S(=O)(=O)Nc1ccccc1

{"bond": "C-H", "radicals_formed": "O=C(C1CC1)C1CC1S(=O)(=O)Nc1cc[c]cc1 + [H]", "bond_dissociation_enthalpy_kcal_per_mol": 113.3}
{"bond": "C-H", "radicals_formed": "O=C(C1CC1)C1CC1S(=O)(=O)Nc1[c]cccc1 + [H]", "bond_dissociation_enthalpy_kcal_per_mol": 113.0}
{"bond": "C-H", "radicals_formed": "O=C(C1CC1)C1CC1S(=O)(=O)Nc1c[c]ccc1 + [H]", "bond_dissociation_enthalpy_kcal_per_mol": 112.9}
{"bond": "C-H", "radicals_formed": "O=C(C1CC1)C1[CH]C1S(=O)(=O)Nc1ccccc1 + [H]", "bond_dissociation_enthalpy_kcal_per_mol": 111.1}
{"bond": "C-H", "radicals_formed": "O=C(C1[CH]C1)C1CC1S(=O)(=O)Nc1ccccc1 + [H]", "bond_dissociation_enthalpy_kcal_per_mol": 110.8}
{"bond": "C-H", "radicals_formed": "O=C(C1CC1)C1C[C]1S(=O)(=O)Nc1ccccc1 + [H]", "bond_dissociation_enthalpy_kcal_per_mol": 106.8}
{"bond": "C-H", "radicals_formed": "O=C([C]1CC1)C1CC1S(=O)(=O)Nc1ccccc1 + [H]", "bond_dissociation_enthalpy_kcal_per_mol": 105.1}
{"bond": "C-H", "radicals_formed": "O=C([C]1CC1S(=O)(=O)Nc1ccccc1)C1CC1 + [H]", "bond_dissociation_enthalpy_kcal_per_mol": 104.8}
{"bond": "C-N", "radicals_formed": "[NH]S(=O)(=O)C1CC1C(=O)C1CC1 + [c]1ccccc1", "bond_dissociation_enthalpy_kcal_per_mol": 103.4}
{"bond": "C-C", "radicals_formed": "O=[C]C1CC1S(=O)(=O)Nc1ccccc1 + [CH]1CC1", "bond_dissociation_enthalpy_kcal_per_mol": 97.7}
{"bond": "C-C", "radicals_formed": "O=[C]C1CC1 + O=S(=O)(Nc1ccccc1)C1[CH]C1", "bond_dissociation_enthalpy_kcal_per_mol": 96.0}
{"bond": "N-H", "radicals_formed": "O=C(C1CC1)C1CC1S(=O)(=O)[N]c1ccccc1 + [H]", "bond_dissociation_enthalpy_kcal_per_mol": 93.1}
{"bond": "C-S", "radicals_formed": "O=C(C1[CH]C1)C1CC1 + O=[S](=O)Nc1ccccc1", "bond_dissociation_enthalpy_kcal_per_mol": 83.9}
{"bond": "N-S", "radicals_formed": "O=C(C1CC1)C1CC1[S](=O)=O + [NH]c1ccccc1", "bond_dissociation_enthalpy_kcal_per_mol": 62.6}

## O=C(C1CCC(Br)C1)C1CCCCN(CC(F)(F)F)C1

{"bond": "C-F", "radicals_formed": "O=C(C1CCC(Br)C1)C1CCCCN(C[C](F)F)C1 + [F]", "bond_dissociation_enthalpy_kcal_per_mol": 128.0}
{"bond": "C-H", "radicals_formed": "O=C(C1CCC(Br)C1)C1CC[CH]CN(CC(F)(F)F)C1 + [H]", "bond_dissociation_enthalpy_kcal_per_mol": 99.9}
{"bond": "C-H", "radicals_formed": "O=C(C1[CH]CC(Br)C1)C1CCCCN(CC(F)(F)F)C1 + [H]", "bond_dissociation_enthalpy_kcal_per_mol": 99.3}
{"bond": "C-H", "radicals_formed": "O=C(C1CC[C](Br)C1)C1CCCCN(CC(F)(F)F)C1 + [H]", "bond_dissociation_enthalpy_kcal_per_mol": 98.5}
{"bond": "C-H", "radicals_formed": "O=C(C1CCC(Br)C1)C1C[CH]CCN(CC(F)(F)F)C1 + [H]", "bond_dissociation_enthalpy_kcal_per_mol": 98.4}
{"bond": "C-H", "radicals_formed": "O=C(C1[CH]CCCN(CC(F)(F)F)C1)C1CCC(Br)C1 + [H]", "bond_dissociation_enthalpy_kcal_per_mol": 98.0}
{"bond": "C-H", "radicals_formed": "O=C(C1[CH]C(Br)CC1)C1CCCCN(CC(F)(F)F)C1 + [H]", "bond_dissociation_enthalpy_kcal_per_mol": 96.0}
{"bond": "C-H", "radicals_formed": "O=C(C1C[CH]C(Br)C1)C1CCCCN(CC(F)(F)F)C1 + [H]", "bond_dissociation_enthalpy_kcal_per_mol": 94.6}
{"bond": "C-H", "radicals_formed": "O=C(C1[CH]N(CC(F)(F)F)CCCC1)C1CCC(Br)C1 + [H]", "bond_dissociation_enthalpy_kcal_per_mol": 91.1}
{"bond": "C-H", "radicals_formed": "O=C(C1CCC(Br)C1)C1CCCCN([CH]C(F)(F)F)C1 + [H]", "bond_dissociation_enthalpy_kcal_per_mol": 91.0}
{"bond": "C-H", "radicals_formed": "O=C(C1CCC(Br)C1)C1CCC[CH]N(CC(F)(F)F)C1 + [H]", "bond_dissociation_enthalpy_kcal_per_mol": 90.9}
{"bond": "C-C", "radicals_formed": "[CH2]N1CCCCC(C(=O)C2CCC(Br)C2)C1 + F[C](F)F", "bond_dissociation_enthalpy_kcal_per_mol": 90.7}
{"bond": "C-H", "radicals_formed": "O=C([C]1CCC(Br)C1)C1CCCCN(CC(F)(F)F)C1 + [H]", "bond_dissociation_enthalpy_kcal_per_mol": 89.1}
{"bond": "C-H", "radicals_formed": "O=C([C]1CCCCN(CC(F)(F)F)C1)C1CCC(Br)C1 + [H]", "bond_dissociation_enthalpy_kcal_per_mol": 88.3}
{"bond": "C-C", "radicals_formed": "O=[C]C1CCC(Br)C1 + FC(F)(F)CN1C[CH]CCCC1", "bond_dissociation_enthalpy_kcal_per_mol": 81.8}
{"bond": "C-N", "radicals_formed": "O=C(C1CCCC[N]C1)C1CCC(Br)C1 + [CH2]C(F)(F)F", "bond_dissociation_enthalpy_kcal_per_mol": 81.7}
{"bond": "C-C", "radicals_formed": "O=[C]C1CCCCN(CC(F)(F)F)C1 + BrC1C[CH]CC1", "bond_dissociation_enthalpy_kcal_per_mol": 81.7}
{"bond": "C-Br", "radicals_formed": "O=C(C1C[CH]CC1)C1CCCCN(CC(F)(F)F)C1 + [Br]", "bond_dissociation_enthalpy_kcal_per_mol": 70.8}

## O=C(C1CCC1)N(c1ccccc1)C(F)F

{"bond": "C-F", "radicals_formed": "O=C(C1CCC1)N([CH]F)c1ccccc1 + [F]", "bond_dissociation_enthalpy_kcal_per_mol": 120.4}
{"bond": "C-H", "radicals_formed": "O=C(C1CCC1)N(c1[c]cccc1)C(F)F + [H]", "bond_dissociation_enthalpy_kcal_per_mol": 114.2}
{"bond": "C-H", "radicals_formed": "O=C(C1CCC1)N(c1cc[c]cc1)C(F)F + [H]", "bond_dissociation_enthalpy_kcal_per_mol": 113.2}
{"bond": "C-H", "radicals_formed": "O=C(C1CCC1)N(c1c[c]ccc1)C(F)F + [H]", "bond_dissociation_enthalpy_kcal_per_mol": 113.1}
{"bond": "C-N", "radicals_formed": "O=C([N]C(F)F)C1CCC1 + [c]1ccccc1", "bond_dissociation_enthalpy_kcal_per_mol": 109.3}
{"bond": "C-H", "radicals_formed": "O=C(C1CCC1)N([C](F)F)c1ccccc1 + [H]", "bond_dissociation_enthalpy_kcal_per_mol": 105.0}
{"bond": "C-H", "radicals_formed": "O=C(C1[CH]CC1)N(c1ccccc1)C(F)F + [H]", "bond_dissociation_enthalpy_kcal_per_mol": 100.7}
{"bond": "C-H", "radicals_formed": "O=C(C1C[CH]C1)N(c1ccccc1)C(F)F + [H]", "bond_dissociation_enthalpy_kcal_per_mol": 100.3}
{"bond": "C-H", "radicals_formed": "O=C([C]1CCC1)N(c1ccccc1)C(F)F + [H]", "bond_dissociation_enthalpy_kcal_per_mol": 93.3}
{"bond": "C-C", "radicals_formed": "O=[C]N(c1ccccc1)C(F)F + [CH]1CCC1", "bond_dissociation_enthalpy_kcal_per_mol": 90.3}
{"bond": "C-N", "radicals_formed": "O=C([N]c1ccccc1)C1CCC1 + F[CH]F", "bond_dissociation_enthalpy_kcal_per_mol": 87.4}
{"bond": "C-N", "radicals_formed": "O=[C]C1CCC1 + FC(F)[N]c1ccccc1", "bond_dissociation_enthalpy_kcal_per_mol": 82.2}

## O=C(C1CCOC1)N1CCC2CCOC2C1

{"bond": "C-H", "radicals_formed": "O=C(C1CCOC1)N1C[CH]C2CCOC2C1 + [H]", "bond_dissociation_enthalpy_kcal_per_mol": 100.6}
{"bond": "C-H", "radicals_formed": "O=C(C1CCOC1)N1CCC2[CH]COC2C1 + [H]", "bond_dissociation_enthalpy_kcal_per_mol": 100.1}
{"bond": "C-H", "radicals_formed": "O=C(C1CCOC1)N1CC[C]2CCOC2C1 + [H]", "bond_dissociation_enthalpy_kcal_per_mol": 99.0}
{"bond": "C-H", "radicals_formed": "O=C(C1[CH]COC1)N1CCC2CCOC2C1 + [H]", "bond_dissociation_enthalpy_kcal_per_mol": 98.9}
{"bond": "C-H", "radicals_formed": "O=C(C1CCOC1)N1CCC2C[CH]OC2C1 + [H]", "bond_dissociation_enthalpy_kcal_per_mol": 95.1}
{"bond": "C-N", "radicals_formed": "O=[C]C1CCOC1 + C1CC2CCOC2C[N]1", "bond_dissociation_enthalpy_kcal_per_mol": 94.9}
{"bond": "C-H", "radicals_formed": "O=C(C1CCOC1)N1[CH]C2OCCC2CC1 + [H]", "bond_dissociation_enthalpy_kcal_per_mol": 94.9}
{"bond": "C-H", "radicals_formed": "O=C(C1CCOC1)N1CCC2CCO[C]2C1 + [H]", "bond_dissociation_enthalpy_kcal_per_mol": 94.8}
{"bond": "C-H", "radicals_formed": "O=C(C1CCOC1)N1[CH]CC2CCOC2C1 + [H]", "bond_dissociation_enthalpy_kcal_per_mol": 94.7}
{"bond": "C-H", "radicals_formed": "O=C(C1C[CH]OC1)N1CCC2CCOC2C1 + [H]", "bond_dissociation_enthalpy_kcal_per_mol": 94.2}
{"bond": "C-H", "radicals_formed": "O=C([C]1CCOC1)N1CCC2CCOC2C1 + [H]", "bond_dissociation_enthalpy_kcal_per_mol": 93.9}
{"bond": "C-H", "radicals_formed": "O=C(C1[CH]OCC1)N1CCC2CCOC2C1 + [H]", "bond_dissociation_enthalpy_kcal_per_mol": 93.2}
{"bond": "C-C", "radicals_formed": "O=[C]N1CCC2CCOC2C1 + [CH]1CCOC1", "bond_dissociation_enthalpy_kcal_per_mol": 85.0}

## O=C(C1Cc2ccccc2O1)C1(CC2CCSS2)CCNCN1

{"bond": "C-H", "radicals_formed": "O=C(C1Cc2ccc[c]c2O1)C1(CC2CCSS2)CCNCN1 + [H]", "bond_dissociation_enthalpy_kcal_per_mol": 119.4}
{"bond": "C-H", "radicals_formed": "O=C(C1Cc2[c]cccc2O1)C1(CC2CCSS2)CCNCN1 + [H]", "bond_dissociation_enthalpy_kcal_per_mol": 117.7}
{"bond": "C-H", "radicals_formed": "O=C(C1Cc2cc[c]cc2O1)C1(CC2CCSS2)CCNCN1 + [H]", "bond_dissociation_enthalpy_kcal_per_mol": 117.6}
{"bond": "C-H", "radicals_formed": "O=C(C1Cc2c[c]ccc2O1)C1(CC2CCSS2)CCNCN1 + [H]", "bond_dissociation_enthalpy_kcal_per_mol": 116.4}
{"bond": "C-H", "radicals_formed": "O=C(C1Cc2ccccc2O1)C1(CC2[CH]CSS2)CCNCN1 + [H]", "bond_dissociation_enthalpy_kcal_per_mol": 103.2}
{"bond": "C-H", "radicals_formed": "O=C(C1Cc2ccccc2O1)C1([CH]C2CCSS2)CCNCN1 + [H]", "bond_dissociation_enthalpy_kcal_per_mol": 101.1}
{"bond": "N-H", "radicals_formed": "O=C(C1Cc2ccccc2O1)C1(CC2CCSS2)CCNC[N]1 + [H]", "bond_dissociation_enthalpy_kcal_per_mol": 100.7}
{"bond": "N-H", "radicals_formed": "O=C(C1Cc2ccccc2O1)C1(CC2CCSS2)CC[N]CN1 + [H]", "bond_dissociation_enthalpy_kcal_per_mol": 100.6}
{"bond": "C-H", "radicals_formed": "O=C(C1Cc2ccccc2O1)C1(CC2CCSS2)CCN[CH]N1 + [H]", "bond_dissociation_enthalpy_kcal_per_mol": 94.8}
{"bond": "C-H", "radicals_formed": "O=C(C1Cc2ccccc2O1)C1(CC2C[CH]SS2)CCNCN1 + [H]", "bond_dissociation_enthalpy_kcal_per_mol": 94.7}
{"bond": "C-H", "radicals_formed": "O=C(C1Cc2ccccc2O1)C1(CC2CCSS2)C[CH]NCN1 + [H]", "bond_dissociation_enthalpy_kcal_per_mol": 94.3}
{"bond": "C-H", "radicals_formed": "O=C(C1Cc2ccccc2O1)C1(C[C]2CCSS2)CCNCN1 + [H]", "bond_dissociation_enthalpy_kcal_per_mol": 93.9}
{"bond": "C-H", "radicals_formed": "O=C(C1[CH]c2ccccc2O1)C1(CC2CCSS2)CCNCN1 + [H]", "bond_dissociation_enthalpy_kcal_per_mol": 89.9}
{"bond": "C-H", "radicals_formed": "O=C([C]1Cc2ccccc2O1)C1(CC2CCSS2)CCNCN1 + [H]", "bond_dissociation_enthalpy_kcal_per_mol": 83.1}
{"bond": "C-C", "radicals_formed": "[CH2]C1(C(=O)C2Cc3ccccc3O2)CCNCN1 + [CH]1CCSS1", "bond_dissociation_enthalpy_kcal_per_mol": 82.7}
{"bond": "C-C", "radicals_formed": "O=[C]C1(CC2CCSS2)CCNCN1 + [CH]1Cc2ccccc2O1", "bond_dissociation_enthalpy_kcal_per_mol": 80.2}
{"bond": "C-C", "radicals_formed": "O=[C]C1Cc2ccccc2O1 + C1C[C](CC2CCSS2)NCN1", "bond_dissociation_enthalpy_kcal_per_mol": 76.6}